**Geometry and vibrations, computed (gas phase, Å, at the energy minimum)**

FCC(=S)OCc1ccc(C(F)(F)F)cc1, C10H8F4OS

Harmonic vibrations (cm^-1): 10, 16, 23, 36, 54, 90, 146, 196, 207, 234, 291, 331, 365, 398, 405, 416, 432, 504, 530, 584, 597, 600, 643, 659, 735, 765, 776, 835, 857, 862, 975, 994, 1004, 1014, 1036, 1042, 1085, 1090, 1130, 1179, 1205, 1207, 1231, 1240, 1272, 1277, 1310, 1338, 1352, 1359, 1404, 1429, 1453, 1487, 1496, 1561, 1634, 1671, 3072, 3080, 3137, 3141, 3188, 3190, 3209, 3217
Zero-point energy: 104.8 kcal/mol
Entropy at 298.15 K (vibrations below 60 cm^-1 counted as 60): 518.5 J/(mol K)
Rotational constants (GHz): 0.980, 0.201, 0.192

24
C10H8F4OS
H 4.35 2.40 0.06
H -0.85 1.85 -0.22
F -2.75 -1.86 2.77
H -2.64 0.82 1.15
C 2.69 1.11 -0.24
S 3.19 -0.43 -0.05
C -0.10 -0.03 -0.93
F -3.46 -3.04 1.12
C -2.10 -1.18 0.61
H 0.45 -2.04 -1.43
O 1.74 1.56 -1.03
C -1.24 -1.99 -0.12
C 3.37 2.23 0.51
C -3.15 -1.79 1.49
F -4.28 -1.08 1.48
H -1.35 -3.07 -0.08
C 0.97 0.60 -1.78
H 0.53 1.19 -2.58
H 1.64 -0.15 -2.20
H 3.49 1.95 1.55
F 2.65 3.41 0.45
C -0.97 0.77 -0.19
C -0.23 -1.41 -0.88
C -1.96 0.20 0.58

FCCOC(=S)CF, C4H6F2OS

Harmonic vibrations (cm^-1): 34, 54, 87, 140, 199, 254, 307, 393, 484, 513, 607, 774, 903, 941, 1018, 1085, 1087, 1118, 1138, 1244, 1265, 1275, 1308, 1328, 1404, 1425, 1446, 1488, 1492, 1508, 3062, 3068, 3071, 3120, 3132, 3144
Zero-point energy: 64.2 kcal/mol
Entropy at 298.15 K (vibrations below 60 cm^-1 counted as 60): 397.0 J/(mol K)
Rotational constants (GHz): 2.145, 1.032, 0.742

14
C4H6F2OS
C -2.14 -0.70 -0.39
H -0.27 -1.54 -1.01
H -0.58 -1.65 0.73
H -2.73 -1.62 -0.38
C 1.29 0.17 0.27
S 2.23 -1.16 0.32
F -2.30 -0.10 -1.62
O -0.01 0.21 0.05
F 0.92 2.47 0.80
H -2.51 -0.01 0.37
C -0.70 -1.03 -0.16
H 2.27 1.86 -0.55
C 1.87 1.56 0.42
H 2.66 1.53 1.15